# Computed bonds broken and formed (gas phase, 298.15 K, bond dissociation enthalpies in kJ/mol, from a machine-learned potential, ±1.9 kJ/mol)

N#CCOC=O + BrBr -> N#CC(Br)OC=O + Br; broken C-H in N#CCOC=O 380.1, Br-Br in BrBr 192.5; formed C-Br in N#CC(Br)OC=O 231.4, H-Br in Br 364.7; ΔH 572.6 - 596.1 = -23.5 kJ/mol

FC(F)CC=C=Cc1cccs1 + S -> Sc1cccs1 + C=C=CCC(F)F; broken C-C in FC(F)CC=C=Cc1cccs1 421.8, S-H in S 380.5; formed C-S in Sc1cccs1 384.5, C-H in C=C=CCC(F)F 378.1; ΔH 802.3 - 762.6 = 39.7 kJ/mol

O=Cc1cc[nH]n1 + S -> Sc1cc[nH]n1 + C=O; broken C-C in O=Cc1cc[nH]n1 435.6, S-H in S 380.5; formed C-S in Sc1cc[nH]n1 385.5, C-H in C=O 368.5; ΔH 816.1 - 754.0 = 62.1 kJ/mol